Reaction energies, calculated (gas phase, 298.15 K, ±3 kJ/mol)

| reaction | type | ΔH (kJ/mol) | Gibbs energy of reaction (kJ/mol) |
| --- | --- | --- | --- |
| CC(=O)C1CCN(c2ccccc2)C1 + CO = COC(C)(O)C1CCN(c2ccccc2)C1 | addition of methanol to the carbonyl group | -37 | 20 |
| CC(=O)C1CCN(c2ccccc2)C1 + CN = CN=C(C)C1CCN(c2ccccc2)C1 + O | imine formation with methylamine | -3 | 1 |
| CSCC(C)C(N)=O + O = CSCC(C)C(=O)O + N | hydrolysis of the C(=O)-N bond | 7 | 7 |
| CSCC(C)C(N)=O + C = CC + CSCCC(N)=O | exchange of groups with methane | 19 | 16 |
| C#CC(C)CCOC(C)=O + [H][H] = C=CC(C)CCOC(C)=O | hydrogenation of the C#C bond to C=C | -168 | -131 |
| C#CC(C)CCOC(C)=O + ClCl = C#CC(CCl)CCOC(C)=O + Cl | chlorination of a saturated carbon | -117 | -114 |